**Conformers of CN[C@@]1(NC(=O)n2cnnn2)CC[C@H](C#CC(C)=O)CC[C@H]1NN (calculated, isolated molecules, atoms numbered as in the SMILES, hydrogens last, from a machine-learned potential, ±0.004 eV)**

conformer	shape	energy above the lowest (eV)
1	C1-N2-C3-N4 -58°; N2-C3-N4-C5 82°; C3-N4-C5-O6 4°; N4-C5-N7-C8 -178°; C21-C22-N23-N24 -154°	0.000
2	C1-N2-C3-N4 50°; N2-C3-N4-C5 52°; C3-N4-C5-O6 10°; N4-C5-N7-C8 -176°; C21-C22-N23-N24 -72°	0.116
3	C1-N2-C3-N4 58°; N2-C3-N4-C5 53°; C3-N4-C5-O6 6°; N4-C5-N7-C8 -178°; C21-C22-N23-N24 -37°	0.333